## Geometry (calculated, isolated molecules, Å, at the energy minimum)

35
C15H15N3O2
H 0.7513 -1.0817 -2.2552
C 0.3796 0.5837 -1.0246
C -1.1907 0.4149 0.9256
H 2.2828 -2.9879 1.4918
C -1.4835 2.0149 -4.7170
H -2.2915 2.7422 -4.7539
H 2.5360 -3.6336 3.1147
C 0.5925 -0.9645 2.2959
H 0.1937 -1.5542 -0.6469
H -2.4337 2.8564 -2.5212
C -1.3792 1.3334 -3.3809
H -1.6264 1.2605 -5.4836
N 3.2978 -1.2251 -0.3906
C -1.9414 1.6196 -1.0013
N -3.0494 2.0285 -0.3912
C 1.5852 -1.7006 3.0833
C -0.2223 -0.3475 1.6477
H -4.1472 2.0006 1.3427
H 2.7013 0.0833 3.6289
C 2.2154 -1.0525 -0.7574
C -0.9569 0.8321 -0.3913
H 3.3359 -0.7720 2.2154
C 1.8402 -3.0840 2.4819
C 0.8361 -0.8657 -1.1909
H 1.1631 -1.8279 4.0835
O 1.0762 1.5028 -1.3752
H 0.9178 -3.6565 2.4033
O -0.8962 0.2246 -3.2446
H 3.5856 -1.4340 3.8361
H -2.5670 0.5239 2.5781
N -1.8327 2.0741 -2.3214
C -2.3687 0.8213 1.5600
H -0.5436 2.5310 -4.9097
C -3.2439 1.6387 0.8708
C 2.8836 -0.8989 3.1974
SMILES: CC(=O)Nc1nccc(C#CC(C)C)c1C(=O)CC#N